Enthalpies of isomers of C3H5ClN2O2S (computed, gas phase, 298.15 K, ±0.19 kcal/mol):

isomer	relative enthalpy (kcal/mol)
C[C@@]1(N)S[C@]1(Cl)[N+](=O)[O-]	0.4
C[C@@]1(N)S[C@@]1(Cl)[N+](=O)[O-]	0.0